Enthalpies of isomers (calculated, isolated molecules, 298.15 K)

**C6H10F2OSi (±0.02 eV)**

| isomer | enthalpy above the lowest of these (eV) |
| --- | --- |
| C=CO[C@@H]([SiH3])/C=C/C(F)F | 0.254 |
| C=C([SiH3])CO/C=C/C(F)F | 0.106 |
| C=C(CO/C=C/[SiH3])C(F)F | 0.000 |

**C8H10O (±0.008 eV)**

| isomer | enthalpy above the lowest of these (eV) |
| --- | --- |
| CC#C/C=C/C=C\OC | 0.098 |
| CC#C/C=C\C=C/OC | 0.076 |
| CC#C/C=C/C=C/OC | 0.034 |
| CC#C/C=C\C=C\OC | 0.000 |

**C5H8NOP (±0.008 eV)**

| isomer | enthalpy above the lowest of these (eV) |
| --- | --- |
| CP(C)(=O)/C=C\C#N | 0.088 |
| CP(C)(=O)/C=C/C#N | 0.000 |